Relaxed molecules: computed positions (Å); atoms in the order of the SMILES, hydrogens last

# C=CO[C@H](/C=C\c1ccco1)c1ccc(N)cc1

Bonds of each atom but hydrogen, with their lengths:
C1: C2 1.334, H19 1.078, H20 1.078
C2: C1 1.334, O3 1.356, H21 1.081
O3: C2 1.356, C4 1.429
C4: O3 1.429, C5 1.504, C12 1.509, H22 1.088
C5: C4 1.504, C6 1.341, H23 1.083
C6: C5 1.341, C7 1.443, H24 1.083
C7: C6 1.443, C8 1.366, O11 1.367
C8: C7 1.366, C9 1.428, H25 1.075
C9: C8 1.428, C10 1.355, H26 1.075
C10: C9 1.355, O11 1.361, H27 1.074
O11: C7 1.367, C10 1.361
C12: C4 1.509, C13 1.394, C18 1.392
C13: C12 1.394, C14 1.387, H28 1.082
C14: C13 1.387, C15 1.395, H29 1.082
C15: C14 1.395, N16 1.399, C17 1.396
N16: C15 1.399, H30 1.006, H31 1.006
C17: C15 1.396, C18 1.389, H32 1.084
C18: C12 1.392, C17 1.389, H33 1.080

C4 [C@H]: H22, C5, C12 anticlockwise seen from O3
C5=C6 Z: C4 and C7 on the same side

33
C=CO[C@H](/C=C\c1ccco1)c1ccc(N)cc1
C 0.389 -3.437 1.130
C 1.267 -3.152 0.167
O 1.415 -1.995 -0.524
C 0.517 -0.935 -0.191
C -0.830 -1.212 -0.800
C -2.043 -1.056 -0.250
C -2.402 -0.626 1.080
C -3.628 -0.554 1.678
C -3.411 -0.072 3.005
C -2.074 0.117 3.119
O -1.441 -0.212 1.960
C 1.081 0.341 -0.766
C 0.749 1.562 -0.181
C 1.200 2.758 -0.720
C 2.002 2.760 -1.862
N 2.411 3.965 -2.443
C 2.337 1.538 -2.447
C 1.879 0.344 -1.906
H -0.366 -2.750 1.477
H 0.434 -4.414 1.583
H 2.000 -3.874 -0.164
H 0.454 -0.845 0.891
H -0.779 -1.544 -1.830
H -2.906 -1.281 -0.865
H -4.563 -0.822 1.220
H -4.147 0.111 3.767
H -1.442 0.463 3.915
H 0.126 1.576 0.704
H 0.931 3.697 -0.254
H 3.243 3.889 -3.003
H 2.481 4.731 -1.794
H 2.961 1.525 -3.333
H 2.158 -0.594 -2.364

# CSCC(=O)N(C)C

Bonds of each atom but hydrogen, with their lengths:
C1: S2 1.802, H9 1.087, H10 1.088, H11 1.087
S2: C1 1.802, C3 1.810
C3: S2 1.810, C4 1.513, H12 1.086, H13 1.086
C4: C3 1.513, O5 1.225, N6 1.361
O5: C4 1.225
N6: C4 1.361, C7 1.449, C8 1.447
C7: N6 1.449, H14 1.094, H15 1.084, H16 1.088
C8: N6 1.447, H17 1.090, H18 1.083, H19 1.093

19
CSCC(=O)N(C)C
C 2.459 0.134 1.487
S 0.771 0.262 2.104
C 0.085 1.357 0.837
C 0.077 0.693 -0.523
O 0.973 0.948 -1.319
N -0.927 -0.179 -0.813
C -0.861 -0.909 -2.063
C -1.870 -0.700 0.153
H 2.985 -0.535 2.164
H 2.941 1.109 1.493
H 2.476 -0.274 0.480
H -0.903 1.649 1.182
H 0.705 2.245 0.754
H -0.453 -1.912 -1.910
H -0.220 -0.370 -2.752
H -1.863 -1.000 -2.478
H -2.840 -0.818 -0.329
H -1.989 -0.030 0.996
H -1.547 -1.672 0.534